## Calculated bonds broken and formed (isolated molecules, 298.15 K, bond dissociation enthalpies in kJ/mol, ±2 kJ/mol)

CS(=O)(=O)c1ccc([N+](=O)[O-])s1 + F (hydrogen fluoride) → CS(=O)(=O)c1ccc(F)s1 + O=[NH+][O-]: ΔH 58.5 kJ/mol
  broken: C-N in CS(=O)(=O)c1ccc([N+](=O)[O-])s1 300.7, F-H in F (hydrogen fluoride) 570.3
  formed: C-F in CS(=O)(=O)c1ccc(F)s1 518.0, N-H in O=[NH+][O-] 294.5

C=Cc1cccc(-c2ccc(C)cc2)c1 + Cl (hydrogen chloride) → Cc1ccc(-c2cccc(C=CCl)c2)cc1 + [H][H] (hydrogen): ΔH 64.1 kJ/mol
  broken: C-H in C=Cc1cccc(-c2ccc(C)cc2)c1 468.2, Cl-H in Cl (hydrogen chloride) 431.1
  formed: C-Cl in Cc1ccc(-c2cccc(C=CCl)c2)cc1 399.8, H-H in [H][H] (hydrogen) 435.4